Conformers (computed, isolated molecules, atoms numbered as in the SMILES, hydrogens last, ±0.1 kcal/mol)

O=C1OC[C@H]1CF

conformer	shape	energy above the lowest (kcal/mol)
1	C4-C5-C6-F7 43°	0.00
2	C4-C5-C6-F7 174°	2.08

12
O=C1OC[C@H]1CF conformer 1, 0.00 kcal/mol
O -1.011 1.294 -1.867
C -0.195 0.719 -1.229
O 1.153 0.934 -1.183
C 1.338 -0.117 -0.181
C -0.160 -0.430 -0.224
C -0.972 -0.224 1.025
F -0.607 0.973 1.618
H 1.695 0.311 0.750
H 2.004 -0.887 -0.557
H -0.414 -1.382 -0.687
H -0.797 -1.019 1.748
H -2.033 -0.171 0.786

12
O=C1OC[C@H]1CF conformer 2, 2.08 kcal/mol
O 0.681 -0.514 -2.353
C 0.080 -0.560 -1.335
O -0.576 -1.639 -0.795
C -0.982 -0.865 0.374
C -0.267 0.372 -0.176
C 0.897 0.873 0.642
F 1.528 1.902 -0.024
H -0.558 -1.295 1.279
H -2.064 -0.806 0.439
H -0.916 1.194 -0.468
H 1.628 0.082 0.815
H 0.548 1.256 1.602

O=C1OC[C@H]1Cc1ccccc1

conformer	shape	energy above the lowest (kcal/mol)
1	C4-C5-C6-C7 43°; C5-C6-C7-C8 -99°	0.00
2	C4-C5-C6-C7 -74°; C5-C6-C7-C8 -78°	0.42
3	C4-C5-C6-C7 178°; C5-C6-C7-C8 96°	1.30

O=C1OC[C@H]1Oc1ccccc1

conformer	shape	energy above the lowest (kcal/mol)
1	C4-C5-O6-C7 -176°; C5-O6-C7-C8 158°	0.00
2	C4-C5-O6-C7 -80°; C5-O6-C7-C8 -175°	0.79
3	C4-C5-O6-C7 49°; C5-O6-C7-C8 -106°	1.84